**Bonds broken and formed, computed (gas phase, 298.15 K, bond dissociation enthalpies in kJ/mol, ±2 kJ/mol)**

CCCC(C)COC + F -> CF + CCC(C)COC; broken C-C in CCCC(C)COC 371.2, F-H in F 570.3; formed C-F in CF 461.5, C-H in CCC(C)COC 421.5; ΔH 941.5 - 883.0 = 58.5 kJ/mol

CCCC(C)COC(C)=O + CCl -> CCOC(C)=O + CCCC(C)Cl; broken C-C in CCCC(C)COC(C)=O 367.1, C-Cl in CCl 349.7; formed C-C in CCOC(C)=O 377.3, C-Cl in CCCC(C)Cl 358.5; ΔH 716.8 - 735.8 = -19.0 kJ/mol

COC(=O)CC(C)CBr + Br -> COC(=O)CBr + CCCBr; broken C-C in COC(=O)CC(C)CBr 344.7, Br-H in Br 364.7; formed C-Br in COC(=O)CBr 262.8, C-H in CCCBr 400.2; ΔH 709.4 - 663.0 = 46.4 kJ/mol